## Enthalpies of homolysis of CC(=O)OCC(N)Cc1ccccc1, computed (gas phase, 298.15 K, ±0.03 eV)

bond: radicals formed; enthalpy of homolysis (eV)
- C-H: CC(=O)OCC(N)Cc1cc[c]cc1 + [H]; 4.896
- C-H: CC(=O)OCC(N)Cc1[c]cccc1 + [H]; 4.874
- C-H: CC(=O)OCC(N)Cc1c[c]ccc1 + [H]; 4.857
- C-C: [CH2]C(N)COC(C)=O + [c]1ccccc1; 4.506
- N-H: CC(=O)OCC([NH])Cc1ccccc1 + [H]; 4.384
- C-O: C[C]=O + NC(C[O])Cc1ccccc1; 4.298
- C-H: [CH2]C(=O)OCC(N)Cc1ccccc1 + [H]; 4.276
- C-H: CC(=O)O[CH]C(N)Cc1ccccc1 + [H]; 4.272
- C-C: [CH3] + NC(CO[C]=O)Cc1ccccc1; 4.086
- C-O: CC([O])=O + [CH2]C(N)Cc1ccccc1; 3.898
- C-H: CC(=O)OCC(N)[CH]c1ccccc1 + [H]; 3.878
- C-H: CC(=O)OC[C](N)Cc1ccccc1 + [H]; 3.862
- C-N: CC(=O)OC[CH]Cc1ccccc1 + [NH2]; 3.757
- C-C: [CH2]OC(C)=O + N[CH]Cc1ccccc1; 3.607
- C-C: CC(=O)OC[CH]N + [CH2]c1ccccc1; 2.990